Bond dissociation enthalpy by substituent (calculated, isolated molecules, 298.15 K, ±0.5 kcal/mol)

substituent  molecule                product                      bond dissociation enthalpy (kcal/mol)
bromo        O=C(O)[SiH2]OCBr        O=C(O)[SiH]OCBr + [H]        91.9
chloro       O=C(O)[SiH2]OCCl        O=C(O)[SiH]OCCl + [H]        93.4
tert-butyl   CC(C)(C)CO[SiH2]C(=O)O  CC(C)(C)CO[SiH]C(=O)O + [H]  91.6
mercapto     O=C(O)[SiH2]OCS         O=C(O)[SiH]OCS + [H]         91.4
H            CO[SiH2]C(=O)O          CO[SiH]C(=O)O + [H]          91.8

substituent     molecule              product                    bond dissociation enthalpy (kcal/mol)
hydroxymethyl   C=CC(C=O)OC(=O)CCO    C=CC([O])C=O + O=[C]CCO    100.8
H               C=CC(C=O)OC(C)=O      C=CC([O])C=O + C[C]=O      99.5
propynyl        C=CC(C=O)OC(=O)CC#CC  C=CC([O])C=O + CC#CC[C]=O  99.2
propargyl       C#CCCC(=O)OC(C=C)C=O  C#CCC[C]=O + C=CC([O])C=O  99.7
2-hydroxyethyl  C=CC(C=O)OC(=O)CCCO   C=CC([O])C=O + O=[C]CCCO   100.9

substituent      molecule                      product                               bond dissociation enthalpy (kcal/mol)
4-cyanophenyl    N#Cc1ccc(CC(C(=O)O)C(F)F)cc1  [CH2]c1ccc(C#N)cc1 + O=C(O)[CH]C(F)F  74.0
trimethylsilyl   C[Si](C)(C)CC(C(=O)O)C(F)F    [CH2][Si](C)(C)C + O=C(O)[CH]C(F)F    84.9
methoxycarbonyl  COC(=O)CC(C(=O)O)C(F)F        [CH2]C(=O)OC + O=C(O)[CH]C(F)F        84.0
acetyl           CC(=O)CC(C(=O)O)C(F)F         [CH2]C(C)=O + O=C(O)[CH]C(F)F         82.9
phenoxy          O=C(O)C(COc1ccccc1)C(F)F      O=C(O)[CH]C(F)F + [CH2]Oc1ccccc1      84.4